**Geometry, calculated (gas phase, Å, at the energy minimum)**

29
C11H12N2O4
C 2.880 -0.643 0.405
N -5.545 1.151 0.265
O 3.495 0.617 0.183
O 0.823 1.344 0.593
H -1.230 2.664 0.814
H 5.160 -0.785 -0.889
C 0.134 0.571 -0.060
C -3.578 -0.199 -0.320
H -4.253 -0.986 -0.616
C -4.085 0.993 0.170
N 4.755 -1.697 -0.721
H 4.598 -1.386 1.400
C 1.945 -0.994 -0.726
H 5.516 -2.357 -0.654
C 0.723 -0.474 -0.919
H 2.781 1.263 0.256
O -6.238 0.204 -0.074
H 2.319 -0.621 1.345
H -3.720 2.948 0.954
O -5.971 2.219 0.677
C -3.273 2.041 0.580
H 3.565 -2.641 0.705
H 2.314 -1.727 -1.432
H 0.129 -0.819 -1.755
C -2.199 -0.339 -0.412
C 3.999 -1.656 0.524
C -1.356 0.695 -0.006
C -1.900 1.880 0.495
H -1.788 -1.267 -0.782

Structure: NC[C@@H](O)/C=C\C(=O)c1ccc([N+](=O)[O-])cc1

46
C16H24FN3OS
N -2.057 -1.492 5.540
H -1.122 1.993 -0.610
H -1.768 -0.227 -2.526
H 1.432 -1.688 5.711
C 0.918 1.371 -2.560
C 1.436 0.875 -0.265
C -1.862 2.692 -3.243
C -1.155 -2.108 5.162
H 3.140 2.104 -0.783
H 3.509 0.387 -0.727
C -0.211 -2.138 2.271
H 0.799 2.450 -2.428
H -1.211 3.119 -2.479
H 0.412 -0.446 -1.597
N 1.535 -0.313 0.582
H -0.489 3.094 -4.837
C -2.160 0.515 -1.832
C -1.022 2.237 -4.428
H -3.449 2.219 -1.921
N 1.060 -0.142 1.715
H -1.180 0.403 0.091
H -2.959 0.025 -1.273
H -1.235 -3.846 3.150
H -1.665 1.845 -5.219
H -1.042 -1.455 2.457
H 1.156 1.728 0.357
C 0.364 0.619 -1.342
H 0.510 -4.055 2.968
C 2.756 1.114 -1.025
H 2.533 -0.005 -2.874
H -3.455 1.257 -3.381
C -2.800 1.670 -2.609
F 0.141 -3.999 5.452
C -0.017 -2.888 4.642
C 1.274 -2.074 4.708
C -1.046 0.929 -0.857
H -2.469 3.527 -3.603
H 2.095 -2.751 4.446
H -0.263 -2.465 1.233
S 0.184 0.908 -4.146
H 3.004 1.669 -3.146
C -0.275 -3.336 3.213
O 1.213 -0.973 3.838
C 2.403 1.018 -2.515
H 1.951 -1.987 2.198
C 1.086 -1.379 2.491

Structure: N#C[C@@]1(F)CC[C@@H](/N=N/[C@H]2CC[C@H]3SCCCCC[C@H]23)OC1

28
C13H11NO2S
H -0.504 1.753 -2.879
C -1.341 2.793 -1.170
C 0.581 -2.816 2.423
C -0.911 3.901 -3.165
H -1.553 5.948 -2.681
O -1.866 2.092 0.998
H 4.046 -1.802 1.269
H 1.665 -3.484 4.154
H 0.032 -3.036 -1.168
C -0.526 -1.933 0.325
H -0.382 -3.131 2.803
N 2.952 -2.664 2.780
H -0.755 0.146 -1.448
H 2.101 -1.356 -0.209
C 0.695 -2.211 1.178
C -1.021 0.401 -0.434
H -0.584 4.027 -4.185
C -1.414 4.918 -2.396
C -0.965 -0.518 0.531
O -0.274 -2.135 -1.052
C -1.448 1.785 -0.107
S -1.834 4.403 -0.827
H -1.231 -0.236 1.543
C 3.049 -2.084 1.579
C 1.964 -1.835 0.750
C 1.730 -3.015 3.181
H -1.335 -2.590 0.665
C -0.869 2.677 -2.458

Structure: O=C(/C=C/[C@@H](O)c1ccncc1)c1cccs1

26
C7H15NO3
C 0.685 1.619 1.851
N -0.264 0.503 -0.806
H 0.972 2.812 0.089
H -1.717 -2.814 0.540
C 0.611 0.719 -1.943
H -1.234 2.322 -0.964
O -0.333 1.151 2.708
C 0.139 2.447 0.697
H 1.280 0.783 1.465
H 0.497 -3.038 0.902
H 0.342 1.666 -2.405
H 1.350 2.235 2.454
C 0.243 -1.895 -0.899
C -0.850 1.679 -0.171
H 0.490 -0.066 -2.685
H -0.755 0.405 2.260
O -1.043 -0.854 0.827
H 0.549 -3.991 -0.584
H -0.376 3.320 1.101
H -0.198 -2.025 -1.889
C -0.404 -0.705 -0.220
H 1.309 -1.701 -1.042
H -1.690 1.343 0.429
H 1.662 0.768 -1.650
C 0.047 -3.164 -0.086
O -1.314 -3.518 0.021

Structure: CN(CCCO)C(=O)CCO

22
C6H11NO3S
H -3.039 -1.750 1.031
H 2.181 0.092 0.723
N -0.419 -0.314 -1.032
H -1.926 -0.414 1.454
O -1.832 -2.259 -1.497
H -1.232 -3.396 1.271
C -0.128 0.982 -0.411
H 0.328 -0.991 -0.940
C -2.035 -1.348 0.908
H -0.881 1.687 -0.755
H 2.703 2.991 -0.252
O 0.150 -1.972 1.601
O -2.860 -0.010 -1.145
H 1.392 1.602 -1.858
H -0.180 0.918 0.681
S -1.875 -0.992 -0.842
H 3.312 0.577 -0.623
C -0.965 -2.331 1.304
H 1.589 2.494 1.097
C 2.413 0.793 -0.067
C 2.052 2.235 0.157
C 1.254 1.407 -0.804

Structure: O=CCS(=O)(=O)NCC1CC1

26
C6H11FN2O5S
O 2.365 -2.162 -0.808
H 2.750 -0.459 -2.582
C -0.028 -1.128 -0.586
N 0.513 2.648 1.325
H 0.320 -1.136 1.535
O 2.103 -0.029 0.429
F -1.990 2.031 -0.405
H -0.209 -1.901 -1.334
C -1.748 -1.548 1.293
S 1.749 -0.880 -0.668
O 0.897 2.389 -0.895
H -0.031 -2.716 0.873
H 0.022 2.309 2.131
H -1.804 -1.853 2.339
C -0.312 -1.664 0.825
C -0.837 0.103 -1.006
H -2.429 -2.168 0.708
C -0.967 1.207 0.020
H 1.345 3.198 1.441
H 1.931 0.910 -1.973
C 0.270 2.127 0.115
N 1.947 -0.099 -2.088
O -2.316 -0.236 1.152
H -1.852 -0.223 -1.222
O -1.259 0.745 1.298
H -0.432 0.536 -1.916

Structure: NC(=O)[C@@]1(F)C[C@@H](S(N)(=O)=O)CCOO1